Reaction enthalpies from bond strengths (computed, isolated molecules, 298.15 K, bond dissociation enthalpies in kJ/mol, machine-learned potential, ±2 kJ/mol)

C#CCCC[N+](C)(C)[O-] + CCl (chloromethane) -> CC[N+](C)(C)[O-] + C#CCCCl: ΔH -4 kJ/mol
  broken: C-C in C#CCCC[N+](C)(C)[O-] 383, C-Cl in CCl (chloromethane) 350
  formed: C-C in CC[N+](C)(C)[O-] 381, C-Cl in C#CCCCl 356